Calculated bond dissociation enthalpies (gas phase, 298.15 K, ±0.5 kcal/mol)

O=CC1C=C1c1cccs1:

bond,radicals formed,bond dissociation enthalpy (kcal/mol)
C-C,[CH]=O + [CH]1C=C1c1cccs1,86.3
C-C,O=CC1[C]=C1 + [c]1cccs1,124.6
C-H,O=[C]C1C=C1c1cccs1 + [H],90.3
C-H,O=C[C]1C=C1c1cccs1 + [H],89.4
C-H,O=CC1[C]=C1c1cccs1 + [H],111.0
C-H,O=CC1C=C1c1[c]ccs1 + [H],116.8
C-H,O=CC1C=C1c1c[c]cs1 + [H],116.0
C-H,O=CC1C=C1c1cc[c]s1 + [H],117.5

CC(=O)c1cc2ccc(CN)cc2o1:

bond,radicals formed,bond dissociation enthalpy (kcal/mol)
C-C,[CH3] + NCc1ccc2cc([C]=O)oc2c1,86.9
C-C,C[C]=O + NCc1ccc2c[c]oc2c1,105.8
C-C,CC(=O)c1cc2cc[c]cc2o1 + [CH2]N,95.7
C-N,[CH2]c1ccc2cc(C(C)=O)oc2c1 + [NH2],71.9
C-H,[CH2]C(=O)c1cc2ccc(CN)cc2o1 + [H],95.9
C-H,CC(=O)c1[c]c2ccc(CN)cc2o1 + [H],120.9
C-H,CC(=O)c1cc2[c]cc(CN)cc2o1 + [H],113.5
C-H,CC(=O)c1cc2c[c]c(CN)cc2o1 + [H],113.2
C-H,CC(=O)c1cc2ccc([CH]N)cc2o1 + [H],79.1
N-H,CC(=O)c1cc2ccc(C[NH])cc2o1 + [H],100.3
C-H,CC(=O)c1cc2ccc(CN)[c]c2o1 + [H],115.1

NC(=O)CC=CC(=O)CS:

bond,radicals formed,bond dissociation enthalpy (kcal/mol)
C-N,[NH2] + O=[C]CC=CC(=O)CS,101.1
C-C,N[C]=O + [CH2]C=CC(=O)CS,71.1
C-C,[CH2]C(N)=O + [CH]=CC(=O)CS,99.5
C-C,[CH]=CCC(N)=O + O=[C]CS,98.6
C-C,NC(=O)CC=C[C]=O + [CH2]S,78.5
C-S,[CH2]C(=O)C=CCC(N)=O + [SH],67.6
N-H,[NH]C(=O)CC=CC(=O)CS + [H],114.7
C-H,NC(=O)[CH]C=CC(=O)CS + [H],82.8
C-H,NC(=O)C[C]=CC(=O)CS + [H],107.3
C-H,NC(=O)CC=[C]C(=O)CS + [H],109.3
C-H,NC(=O)CC=CC(=O)[CH]S + [H],80.2
S-H,NC(=O)CC=CC(=O)C[S] + [H],87.8

C=Cn1cnc(C(N)=O)n1:

bond,radicals formed,bond dissociation enthalpy (kcal/mol)
C-N,[CH]=C + NC(=O)C1=N[N]C=N1,109.9
C-C,C=Cn1cn[c]n1 + N[C]=O,106.8
C-N,C=Cn1cnc([C]=O)n1 + [NH2],102.8
C-H,[CH]=Cn1cnc(C(N)=O)n1 + [H],113.8
C-H,C=[C]n1cnc(C(N)=O)n1 + [H],114.1
C-H,C=Cn1[c]nc(C(N)=O)n1 + [H],118.7
N-H,C=Cn1cnc(C([NH])=O)n1 + [H],115.7

C=CC1(SC)CCCC1:

bond,radicals formed,bond dissociation enthalpy (kcal/mol)
C-C,[CH]=C + CS[C]1CCCC1,92.8
C-S,C=C[C]1CCCC1 + C[S],56.2
C-S,C=CC1([S])CCCC1 + [CH3],74.9
C-H,[CH]=CC1(SC)CCCC1 + [H],111.0
C-H,C=[C]C1(SC)CCCC1 + [H],108.6
C-H,[CH2]SC1(C=C)CCCC1 + [H],93.7
C-H,C=CC1(SC)[CH]CCC1 + [H],95.7
C-H,C=CC1(SC)C[CH]CC1 + [H],97.0

CC(C)(C)c1cnc(C(N)=O)cn1:

bond,radicals formed,bond dissociation enthalpy (kcal/mol)
C-C,[CH3] + C[C](C)c1cnc(C(N)=O)cn1,74.8
C-C,C[C](C)C + NC(=O)c1cn[c]cn1,97.4
C-C,CC(C)(C)c1cn[c]cn1 + N[C]=O,99.4
C-N,CC(C)(C)c1cnc([C]=O)cn1 + [NH2],104.5
C-H,[CH2]C(C)(C)c1cnc(C(N)=O)cn1 + [H],102.3
C-H,CC(C)(C)c1[c]nc(C(N)=O)cn1 + [H],106.9
N-H,CC(C)(C)c1cnc(C([NH])=O)cn1 + [H],116.4
C-H,CC(C)(C)c1cnc(C(N)=O)[c]n1 + [H],109.0

CP(C)C1OCCO1:

bond,radicals formed,bond dissociation enthalpy (kcal/mol)
C-P,[CH3] + C[P]C1OCCO1,75.8
C-P,C[P]C + [CH]1OCCO1,66.3
C-H,[CH2]P(C)C1OCCO1 + [H],97.8
C-H,CP(C)[C]1OCCO1 + [H],89.1
C-H,CP(C)C1O[CH]CO1 + [H],95.4

C=CC=CC(=O)C1CC1:

bond,radicals formed,bond dissociation enthalpy (kcal/mol)
C-C,[CH]=C + [CH]=CC(=O)C1CC1,116.7
C-C,[CH]=CC=C + O=[C]C1CC1,98.0
C-C,C=CC=C[C]=O + [CH]1CC1,95.1
C-H,[CH]=CC=CC(=O)C1CC1 + [H],112.1
C-H,C=[C]C=CC(=O)C1CC1 + [H],99.0
C-H,C=C[C]=CC(=O)C1CC1 + [H],101.1
C-H,C=CC=[C]C(=O)C1CC1 + [H],111.3
C-H,C=CC=CC(=O)[C]1CC1 + [H],105.1
C-H,C=CC=CC(=O)C1[CH]C1 + [H],110.4